Calculated electron affinities of radicals (isolated molecules, 298.15 K, machine-learned potential, ±0.5 kcal/mol):

{"radical": "CC(C)COCC[O]", "anion": "CC(C)COCC[O-]", "electron_affinity_kcal_per_mol": 47.1}